**Computed conformers (isolated molecules, atoms numbered as in the SMILES, hydrogens last, ±0.004 eV)**

OCCc1ccc2nnoc2c1

| conformer | shape | relative energy (eV) |
| --- | --- | --- |
| 1 | H13-O1-C2-C3 65°; O1-C2-C3-C4 -63°; C2-C3-C4-C5 92° | 0.000 |
| 2 | H13-O1-C2-C3 174°; O1-C2-C3-C4 -69°; C2-C3-C4-C5 76° | 0.027 |
| 3 | H13-O1-C2-C3 -179°; O1-C2-C3-C4 -179°; C2-C3-C4-C5 87° | 0.030 |
| 4 | H13-O1-C2-C3 -67°; O1-C2-C3-C4 -177°; C2-C3-C4-C5 85° | 0.040 |
| 5 | H13-O1-C2-C3 -74°; O1-C2-C3-C4 -64°; C2-C3-C4-C5 84° | 0.065 |

CC/C=C/c1cccc(Cc2ccccc2)c1

| conformer | shape | relative energy (eV) |
| --- | --- | --- |
| 1 | C1-C2-C3-C4 120°; C3-C4-C5-C6 -9°; C8-C9-C10-C11 118°; C9-C10-C11-C12 127° | 0.000 |
| 2 | C1-C2-C3-C4 121°; C3-C4-C5-C6 17°; C8-C9-C10-C11 128°; C9-C10-C11-C12 118° | 0.001 |
| 3 | C1-C2-C3-C4 -122°; C3-C4-C5-C6 -14°; C8-C9-C10-C11 122°; C9-C10-C11-C12 122° | 0.002 |
| 4 | C1-C2-C3-C4 118°; C3-C4-C5-C6 12°; C8-C9-C10-C11 58°; C9-C10-C11-C12 57° | 0.004 |
| 5 | C1-C2-C3-C4 119°; C3-C4-C5-C6 -2°; C8-C9-C10-C11 -47°; C9-C10-C11-C12 110° | 0.006 |

C=Cc1occ(C(N)=O)c1/C(=N\c1cccnc1F)C(=O)O

| conformer | shape | relative energy (eV) |
| --- | --- | --- |
| 1 | C1-C2-C3-O4 163°; C5-C6-C7-N8 28°; C6-C7-N8-H27 174°; C6-C10-C11-N12 99°; C11-N12-C13-C14 115°; hydrogen bond O22-H···O9 1.67 Å | 0.000 |
| 2 | C1-C2-C3-O4 -151°; C5-C6-C7-N8 31°; C6-C7-N8-H27 23°; C6-C10-C11-N12 54°; C11-N12-C13-C14 -123°; hydrogen bond O22-H···N12 1.97 Å | 0.007 |
| 3 | C1-C2-C3-O4 -5°; C5-C6-C7-N8 150°; C6-C7-N8-H27 -29°; C6-C10-C11-N12 129°; C11-N12-C13-C14 128°; hydrogen bond O22-H···N12 1.99 Å | 0.014 |
| 4 | C1-C2-C3-O4 158°; C5-C6-C7-N8 149°; C6-C7-N8-H27 -173°; C6-C10-C11-N12 126°; C11-N12-C13-C14 128°; hydrogen bond O22-H···N12 1.99 Å | 0.080 |

CCO[C@@H]1C[C@@H](O)CC[C@@H]2CCC[C@@H]21

| conformer | shape | relative energy (eV) |
| --- | --- | --- |
| 1 | C1-C2-O3-C4 -177°; C2-O3-C4-C5 -71°; C5-C6-O7-H24 64° | 0.000 |
| 2 | C1-C2-O3-C4 -175°; C2-O3-C4-C5 -70°; C5-C6-O7-H24 -53° | 0.005 |
| 3 | C1-C2-O3-C4 -176°; C2-O3-C4-C5 -71°; C5-C6-O7-H24 177° | 0.048 |
| 4 | C1-C2-O3-C4 72°; C2-O3-C4-C5 -103°; C5-C6-O7-H24 67° | 0.081 |
| 5 | C1-C2-O3-C4 177°; C2-O3-C4-C5 -83°; C5-C6-O7-H24 -178° | 0.126 |

CCO[C@@H]1C[C@@H](O)CC[C@@H]2CCC[C@H]21

| conformer | shape | relative energy (eV) |
| --- | --- | --- |
| 1 | C1-C2-O3-C4 180°; C2-O3-C4-C5 -83°; C5-C6-O7-H24 -57° | 0.000 |
| 2 | C1-C2-O3-C4 -84°; C2-O3-C4-C5 -81°; C5-C6-O7-H24 174° | 0.034 |
| 3 | C1-C2-O3-C4 173°; C2-O3-C4-C5 -169°; C5-C6-O7-H24 -58° | 0.037 |
| 4 | C1-C2-O3-C4 173°; C2-O3-C4-C5 -169°; C5-C6-O7-H24 175° | 0.059 |
| 5 | C1-C2-O3-C4 -172°; C2-O3-C4-C5 -66°; C5-C6-O7-H24 -175° | 0.093 |

CCO[C@@H]1C[C@H](O)CC[C@@H]2CCC[C@@H]21

| conformer | shape | relative energy (eV) |
| --- | --- | --- |
| 1 | C1-C2-O3-C4 178°; C2-O3-C4-C5 -87°; C5-C6-O7-H24 -52°; hydrogen bond O7-H···O3 1.99 Å | 0.000 |
| 2 | C1-C2-O3-C4 -84°; C2-O3-C4-C5 -85°; C5-C6-O7-H24 -52°; hydrogen bond O7-H···O3 2.01 Å | 0.055 |
| 3 | C1-C2-O3-C4 178°; C2-O3-C4-C5 -85°; C5-C6-O7-H24 -54°; hydrogen bond O7-H···O3 1.96 Å | 0.070 |
| 4 | C1-C2-O3-C4 178°; C2-O3-C4-C5 -85°; C5-C6-O7-H24 -52°; hydrogen bond O7-H···O3 2.05 Å | 0.090 |